# Conformers, calculated (gas phase, atoms numbered as in the SMILES, hydrogens last, ±0.1 kcal/mol)

## O=C(CCC(=O)c1ccncc1)c1ccccc1

| conformer | shape | ΔE (kcal/mol) |
| --- | --- | --- |
| 1 | O1-C2-C3-C4 6°; C2-C3-C4-C5 69°; C3-C4-C5-O6 14°; C4-C5-C7-C8 -7°; O1-C2-C13-C14 176° | 0.00 |
| 2 | O1-C2-C3-C4 4°; C2-C3-C4-C5 70°; C3-C4-C5-O6 16°; C4-C5-C7-C8 -179°; O1-C2-C13-C14 177° | 0.03 |
| 3 | O1-C2-C3-C4 0°; C2-C3-C4-C5 179°; C3-C4-C5-O6 0°; C4-C5-C7-C8 1°; O1-C2-C13-C14 179° | 0.25 |
| 4 | O1-C2-C3-C4 0°; C2-C3-C4-C5 68°; C3-C4-C5-O6 40°; C4-C5-C7-C8 -151°; O1-C2-C13-C14 -176° | 0.39 |
| 5 | O1-C2-C3-C4 -82°; C2-C3-C4-C5 -66°; C3-C4-C5-O6 -83°; C4-C5-C7-C8 7°; O1-C2-C13-C14 6° | 2.04 |

## O=C(CCO)CCC(=O)Oc1ccccc1

| conformer | shape | ΔE (kcal/mol) |
| --- | --- | --- |
| 1 | O1-C2-C3-C4 11°; C2-C3-C4-O5 -64°; C3-C4-O5-H21 62°; O1-C2-C6-C7 22°; C2-C6-C7-C8 65°; hydrogen bond O5-H···O1 2.13 Å | 0.00 |
| 2 | O1-C2-C3-C4 3°; C2-C3-C4-O5 -61°; C3-C4-O5-H21 67°; O1-C2-C6-C7 37°; C2-C6-C7-C8 64°; hydrogen bond O5-H···O1 2.12 Å | 0.35 |
| 3 | O1-C2-C3-C4 6°; C2-C3-C4-O5 -64°; C3-C4-O5-H21 66°; O1-C2-C6-C7 3°; C2-C6-C7-C8 -179°; hydrogen bond O5-H···O1 2.16 Å | 1.39 |
| 4 | O1-C2-C3-C4 7°; C2-C3-C4-O5 -64°; C3-C4-O5-H21 67°; O1-C2-C6-C7 3°; C2-C6-C7-C8 179°; hydrogen bond O5-H···O1 2.16 Å | 2.47 |
| 5 | O1-C2-C3-C4 -132°; C2-C3-C4-O5 53°; C3-C4-O5-H21 60°; O1-C2-C6-C7 -19°; C2-C6-C7-C8 -64° | 2.49 |

## O=C(CCl)CCC(=O)C1CCC1

| conformer | shape | ΔE (kcal/mol) |
| --- | --- | --- |
| 1 | O1-C2-C3-Cl4 135°; O1-C2-C5-C6 34°; C2-C5-C6-C7 61°; C5-C6-C7-O8 5°; C6-C7-C9-C10 176° | 0.00 |
| 2 | O1-C2-C3-Cl4 134°; O1-C2-C5-C6 36°; C2-C5-C6-C7 61°; C5-C6-C7-O8 3°; C6-C7-C9-C10 78° | 0.01 |
| 3 | O1-C2-C3-Cl4 135°; O1-C2-C5-C6 31°; C2-C5-C6-C7 60°; C5-C6-C7-O8 9°; C6-C7-C9-C10 88° | 0.05 |
| 4 | O1-C2-C3-Cl4 8°; O1-C2-C5-C6 36°; C2-C5-C6-C7 61°; C5-C6-C7-O8 9°; C6-C7-C9-C10 180° | 1.06 |
| 5 | O1-C2-C3-Cl4 9°; O1-C2-C5-C6 35°; C2-C5-C6-C7 62°; C5-C6-C7-O8 8°; C6-C7-C9-C10 80° | 1.06 |

## O=C(CCl)CCC(=O)Cc1ccccc1

| conformer | shape | ΔE (kcal/mol) |
| --- | --- | --- |
| 1 | O1-C2-C3-Cl4 -133°; O1-C2-C5-C6 -36°; C2-C5-C6-C7 -63°; C5-C6-C7-O8 -1°; C6-C7-C9-C10 53° | 0.00 |
| 2 | O1-C2-C3-Cl4 -136°; O1-C2-C5-C6 -30°; C2-C5-C6-C7 -62°; C5-C6-C7-O8 -5°; C6-C7-C9-C10 58° | 0.00 |
| 3 | O1-C2-C3-Cl4 134°; O1-C2-C5-C6 35°; C2-C5-C6-C7 61°; C5-C6-C7-O8 0°; C6-C7-C9-C10 57° | 0.09 |
| 4 | O1-C2-C3-Cl4 134°; O1-C2-C5-C6 37°; C2-C5-C6-C7 63°; C5-C6-C7-O8 -4°; C6-C7-C9-C10 59° | 0.14 |
| 5 | O1-C2-C3-Cl4 133°; O1-C2-C5-C6 35°; C2-C5-C6-C7 63°; C5-C6-C7-O8 -1°; C6-C7-C9-C10 174° | 1.02 |